## Bond dissociation enthalpies (calculated, gas phase, 298.15 K, ±0.02 eV)

### CCCSCC#N

bond	radicals formed	bond dissociation enthalpy (eV)
C-C	[CH2]SCCC + [C]#N	4.822
C-H	[CH2]CCSCC#N + hydrogen atom ([H])	4.414
C-H	C[CH]CSCC#N + hydrogen atom ([H])	4.213
C-H	CC[CH]SCC#N + hydrogen atom ([H])	4.114
C-C	methyl radical ([CH3]) + [CH2]CSCC#N	3.842
C-H	CCCS[CH]C#N + hydrogen atom ([H])	3.632
C-C	ethyl radical ([CH2]C) + [CH2]SCC#N	3.619
C-S	[CH2]CC + N#CC[S]	3.322
C-S	CCC[S] + [CH2]C#N	2.823

### Fc1ccc2c(Cc3ccccc3)c[nH]c2c1

bond	radicals formed	bond dissociation enthalpy (eV)
C-F	fluorine atom ([F]) + [c]1ccc2c(Cc3ccccc3)c[nH]c2c1	5.482
C-H	Fc1ccc2c(Cc3ccccc3)[c][nH]c2c1 + hydrogen atom ([H])	5.179
C-H	Fc1[c]c2[nH]cc(Cc3ccccc3)c2cc1 + hydrogen atom ([H])	5.033
C-H	Fc1[c]cc2c(Cc3ccccc3)c[nH]c2c1 + hydrogen atom ([H])	5.002
C-H	Fc1c[c]c2c(Cc3ccccc3)c[nH]c2c1 + hydrogen atom ([H])	4.912
C-H	Fc1ccc2c(Cc3cc[c]cc3)c[nH]c2c1 + hydrogen atom ([H])	4.894
C-H	Fc1ccc2c(Cc3[c]cccc3)c[nH]c2c1 + hydrogen atom ([H])	4.875
C-H	Fc1ccc2c(Cc3c[c]ccc3)c[nH]c2c1 + hydrogen atom ([H])	4.873
C-C	Fc1ccc2[c]c[nH]c2c1 + benzyl radical ([CH2]c1ccccc1)	4.279
C-C	[CH2]c1c[nH]c2cc(F)ccc12 + phenyl radical ([c]1ccccc1)	3.927
N-H	Fc1ccc2c(c1)[N]C=C2Cc1ccccc1 + hydrogen atom ([H])	3.899
C-H	Fc1ccc2c([CH]c3ccccc3)c[nH]c2c1 + hydrogen atom ([H])	3.535

### CC=CN(C)CC1CCC1

bond	radicals formed	bond dissociation enthalpy (eV)
C-H	C[C]=CN(C)CC1CCC1 + hydrogen atom ([H])	4.756
C-H	CC=[C]N(C)CC1CCC1 + hydrogen atom ([H])	4.608
C-C	methyl radical ([CH3]) + [CH]=CN(C)CC1CCC1	4.402
C-H	CC=CN(C)CC1[CH]CC1 + hydrogen atom ([H])	4.349
C-H	CC=CN(C)CC1C[CH]C1 + hydrogen atom ([H])	4.346
C-H	CC=CN(C)C[C]1CCC1 + hydrogen atom ([H])	4.272
C-N	[CH]=CC + C[N]CC1CCC1	4.085
C-H	CC=CN(C)[CH]C1CCC1 + hydrogen atom ([H])	3.968
C-H	[CH2]N(C=CC)CC1CCC1 + hydrogen atom ([H])	3.935
C-H	[CH2]C=CN(C)CC1CCC1 + hydrogen atom ([H])	3.672
C-C	[CH2]N(C)C=CC + [CH]1CCC1	3.506
C-N	CC=C[N]C + [CH2]C1CCC1	2.872
C-N	CC=C[N]CC1CCC1 + methyl radical ([CH3])	2.864